Geometry, computed (isolated molecules, Å, at the energy minimum)

44
C17H21N5O
H 1.614 -3.422 -3.805
H -1.946 -0.593 -4.017
H 1.429 4.853 2.705
C -2.019 -1.666 -3.841
H -1.376 -2.082 -0.425
H -0.611 1.472 -1.666
C 0.625 3.321 1.457
N -0.222 1.337 2.527
H 1.402 -0.995 -1.063
C -0.142 1.132 4.902
C 0.121 1.878 3.729
C 0.188 1.637 6.135
H 3.103 -1.457 -2.334
N 1.723 -2.432 -3.619
H -2.863 -2.031 -4.427
C 0.102 -2.243 -1.967
C 0.391 -1.864 -3.414
H -0.077 -3.327 -1.957
H -0.526 -2.082 -5.360
C 0.971 3.873 2.654
H 0.790 3.828 0.518
H 1.045 3.291 7.233
C 0.029 2.029 1.437
H -0.016 1.059 7.025
C 0.793 2.907 6.255
H -0.700 -0.408 0.959
H 0.472 -0.776 -3.481
H -0.812 -3.424 -4.252
H 1.520 4.625 5.210
N -1.039 -0.215 -1.065
H -2.569 -2.972 -2.223
N -0.288 1.516 0.178
H -3.190 -1.340 -2.047
C -0.723 -2.333 -4.318
O -0.914 0.662 -2.137
C 2.389 -2.278 -2.307
C 1.056 3.650 5.131
C -2.318 -1.916 -2.356
C -0.659 0.274 0.117
C 0.728 3.152 3.850
N 1.358 -1.986 -1.275
C -1.159 -1.622 -1.390
H -0.605 0.162 4.792
H 2.923 -3.195 -2.065
SMILES: ON(/C=N/c1ccc2ccccc2n1)[C@H]1CCC[C@@H]2NCN[C@@H]12